Conformers (computed, gas phase, atoms numbered as in the SMILES, hydrogens last, from a machine-learned potential, ±0.4 kJ/mol)

CC(C)(C)C(=O)[C@@]1(C)[C@@H](Br)CCC[C@H]1B(O)O

conformer  shape                                                                                                                                                                                                                 energy above the lowest (kJ/mol)
1          C1-C2-C5-O6 -87°; C2-C5-C7-C8 -4°; C13-C14-B15-O16 -137°; C14-B15-O16-H38 179°; C14-B15-O17-H39 6°; C5 on C7 axial; C8 on C7 equatorial; Br10 on C9 equatorial; B15 on C14 equatorial                                 0.00
2          C1-C2-C5-O6 159°; C2-C5-C7-C8 -52°; C13-C14-B15-O16 -176°; C14-B15-O16-H38 177°; C14-B15-O17-H39 16°                                                                                                                  1.14
3          C1-C2-C5-O6 -150°; C2-C5-C7-C8 11°; C13-C14-B15-O16 47°; C14-B15-O16-H38 -178°; C14-B15-O17-H39 -1°; C5 on C7 axial; C8 on C7 equatorial; Br10 on C9 equatorial; B15 on C14 equatorial                                8.72
4          C1-C2-C5-O6 40°; C2-C5-C7-C8 -10°; C13-C14-B15-O16 -130°; C14-B15-O16-H38 1°; C14-B15-O17-H39 4°; C5 on C7 axial; C8 on C7 equatorial; Br10 on C9 equatorial; B15 on C14 equatorial; hydrogen bond O17-H···O6 2.25 Å  10.20

CC(C)(C)C(=O)[C@@H]1CC[C@@H]2CCNC[C@@H]2[C@@H]1Nc1nc[nH]n1

conformer  shape                                                                                                                                                                                                                                  energy above the lowest (kJ/mol)
1          C1-C2-C5-O6 -77°; C2-C5-C7-C8 -69°; C15-C16-N17-C18 67°; C16-N17-C18-N19 33°; C5 on C7 axial; C11 on C10 equatorial; C14 on C15 axial; N17 on C16 equatorial; C9 on C10 axial; C16 on C15 equatorial; hydrogen bond N17-H···O6 2.20 Å  0.00
2          C1-C2-C5-O6 66°; C2-C5-C7-C8 -132°; C15-C16-N17-C18 138°; C16-N17-C18-N19 -165°; C5 on C7 axial; C11 on C10 equatorial; C14 on C15 axial; N17 on C16 equatorial; C9 on C10 axial; C16 on C15 equatorial                                3.92
3          C1-C2-C5-O6 18°; C2-C5-C7-C8 -138°; C15-C16-N17-C18 144°; C16-N17-C18-N19 -19°                                                                                                                                                         12.68
4          C1-C2-C5-O6 -7°; C2-C5-C7-C8 -101°; C15-C16-N17-C18 155°; C16-N17-C18-N19 -24°; hydrogen bond N17-H···O6 2.26 Å                                                                                                                        18.16
5          C1-C2-C5-O6 48°; C2-C5-C7-C8 -134°; C15-C16-N17-C18 115°; C16-N17-C18-N19 -161°; hydrogen bond N17-H···N13 2.05 Å                                                                                                                      21.34

CC(C)(C)C(=O)[C@@H]1CC[C@@H]2CCNC[C@H]2[C@H]1Nc1nc[nH]n1

conformer  shape                                                                             energy above the lowest (kJ/mol)
1          C1-C2-C5-O6 -127°; C2-C5-C7-C8 -106°; C15-C16-N17-C18 64°; C16-N17-C18-N19 -170°  0.00
2          C1-C2-C5-O6 -7°; C2-C5-C7-C8 -109°; C15-C16-N17-C18 -151°; C16-N17-C18-N19 -26°   1.97
3          C1-C2-C5-O6 -178°; C2-C5-C7-C8 -91°; C15-C16-N17-C18 82°; C16-N17-C18-N19 155°    4.44
4          C1-C2-C5-O6 173°; C2-C5-C7-C8 -88°; C15-C16-N17-C18 -161°; C16-N17-C18-N19 -24°   5.79
5          C1-C2-C5-O6 -41°; C2-C5-C7-C8 -149°; C15-C16-N17-C18 -151°; C16-N17-C18-N19 165°  8.31

CC(C)(C)C(=O)[C@@H]1CC[C@H]2CCNC[C@@H]2[C@@H]1Nc1nc[nH]n1

conformer  shape                                                                                                                                                                                                              energy above the lowest (kJ/mol)
1          C1-C2-C5-O6 141°; C2-C5-C7-C8 -140°; C15-C16-N17-C18 149°; C16-N17-C18-N19 164°                                                                                                                                    0.00
2          C1-C2-C5-O6 116°; C2-C5-C7-C8 -109°; C15-C16-N17-C18 86°; C16-N17-C18-N19 28°; hydrogen bond N17-H···O6 2.29 Å                                                                                                     8.09
3          C1-C2-C5-O6 78°; C2-C5-C7-C8 -154°; C15-C16-N17-C18 -76°; C16-N17-C18-N19 -152°; C5 on C7 equatorial; C11 on C10 equatorial; C14 on C15 equatorial; N17 on C16 axial; C9 on C10 equatorial; C16 on C15 equatorial  11.72
4          C1-C2-C5-O6 171°; C2-C5-C7-C8 -150°; C15-C16-N17-C18 120°; C16-N17-C18-N19 -26°                                                                                                                                    15.72

CC(C)(C)C(=O)[C@@H]1CC[C@H]2CCNC[C@@H]2[C@H]1Nc1nc[nH]n1

conformer  shape                                                                            energy above the lowest (kJ/mol)
1          C1-C2-C5-O6 -132°; C2-C5-C7-C8 -101°; C15-C16-N17-C18 69°; C16-N17-C18-N19 163°  0.00
2          C1-C2-C5-O6 109°; C2-C5-C7-C8 -103°; C15-C16-N17-C18 56°; C16-N17-C18-N19 -160°  8.56
3          C1-C2-C5-O6 -8°; C2-C5-C7-C8 -104°; C15-C16-N17-C18 74°; C16-N17-C18-N19 163°    10.59
4          C1-C2-C5-O6 2°; C2-C5-C7-C8 -111°; C15-C16-N17-C18 -90°; C16-N17-C18-N19 -25°    11.44
5          C1-C2-C5-O6 47°; C2-C5-C7-C8 -79°; C15-C16-N17-C18 57°; C16-N17-C18-N19 -159°    11.92

CC(C)(C)C(=O)N1[C@@H](O)[C@@H](C#N)[C@H](S)C[C@H]2CCC[C@@H]21

conformer  shape                                                                                                      energy above the lowest (kJ/mol)
1          C1-C2-C5-O6 24°; C2-C5-N7-C8 -27°; N7-C8-O9-H31 -57°; C10-C13-S14-H34 -83°                                 0.00
2          C1-C2-C5-O6 -98°; C2-C5-N7-C8 -26°; N7-C8-O9-H31 68°; C10-C13-S14-H34 77°                                  4.72
3          C1-C2-C5-O6 139°; C2-C5-N7-C8 -25°; N7-C8-O9-H31 -54°; C10-C13-S14-H34 155°                                6.76
4          C1-C2-C5-O6 131°; C2-C5-N7-C8 -31°; N7-C8-O9-H31 -172°; C10-C13-S14-H34 67°                                14.25
5          C1-C2-C5-O6 103°; C2-C5-N7-C8 162°; N7-C8-O9-H31 62°; C10-C13-S14-H34 63°; hydrogen bond O9-H···O6 1.93 Å  16.50